Computed electron affinities of radicals (isolated molecules, 298.15 K, machine-learned potential, ±0.03 eV):

radical: anion, electron affinity (eV)
O=C[C]1CCC(c2ccc(F)cc2)C1: O=C[C-]1CCC(c2ccc(F)cc2)C1, 1.803